## Electron affinities of radicals (calculated, gas phase, 298.15 K, ±0.02 eV)

radical,anion,electron affinity (eV)
COP(=O)(O)OCB([O])O,COP(=O)(O)OCB([O-])O,3.348
COP([O])(=O)OCB(O)O,COP(=O)([O-])OCB(O)O,4.397